**Electron affinities of radicals, calculated (gas phase, 298.15 K, ±0.02 eV)**

radical	anion	electron affinity (eV)
[NH]c1ccc(CN)[nH]1	[NH-]c1ccc(CN)[nH]1	0.989
[NH]Cc1ccc(N)[nH]1	[NH-]Cc1ccc(N)[nH]1	1.164
NCC1=CC=C(N)[N]1	NCc1ccc(N)[n-]1	1.632
[NH]c1ccc(-c2ccc(Cl)[nH]2)cc1	[NH-]c1ccc(-c2ccc(Cl)[nH]2)cc1	1.890
Nc1ccc(C2=CC=C(Cl)[N]2)cc1	Nc1ccc(-c2ccc(Cl)[n-]2)cc1	2.302
NCC1=CC=C(Cl)[N]1	NCc1ccc(Cl)[n-]1	2.494
NCC1=CC=C([N+](=O)[O-])[N]1	NCc1ccc([N+](=O)[O-])[n-]1	3.326